## Conformers (calculated, gas phase, atoms numbered as in the SMILES, hydrogens last, ±0.1 kcal/mol)

### C=C(CO/C=C/N)C(C)(C)C

| conformer | shape | ΔE (kcal/mol) |
| --- | --- | --- |
| 1 | C1-C2-C3-O4 -125°; C2-C3-O4-C5 -178°; C3-O4-C5-C6 -2°; C5-C6-N7-H18 -131°; C1-C2-C8-C9 -142° | 0.00 |
| 2 | C1-C2-C3-O4 -13°; C2-C3-O4-C5 179°; C3-O4-C5-C6 2°; C5-C6-N7-H18 8°; C1-C2-C8-C9 -132° | 0.13 |
| 3 | C1-C2-C3-O4 135°; C2-C3-O4-C5 -78°; C3-O4-C5-C6 4°; C5-C6-N7-H18 -9°; C1-C2-C8-C9 -105° | 0.25 |
| 4 | C1-C2-C3-O4 -11°; C2-C3-O4-C5 -82°; C3-O4-C5-C6 11°; C5-C6-N7-H18 134°; C1-C2-C8-C9 -12° | 0.48 |

### C=C(CO/C=C\N)C(C)(C)C

| conformer | shape | ΔE (kcal/mol) |
| --- | --- | --- |
| 1 | C1-C2-C3-O4 -125°; C2-C3-O4-C5 71°; C3-O4-C5-C6 -178°; C5-C6-N7-H18 -20°; C1-C2-C8-C9 -21° | 0.00 |
| 2 | C1-C2-C3-O4 124°; C2-C3-O4-C5 -70°; C3-O4-C5-C6 -163°; C5-C6-N7-H18 -17°; C1-C2-C8-C9 140° | 0.32 |
| 3 | C1-C2-C3-O4 -106°; C2-C3-O4-C5 66°; C3-O4-C5-C6 -153°; C5-C6-N7-H18 -18°; C1-C2-C8-C9 129° | 0.46 |
| 4 | C1-C2-C3-O4 -13°; C2-C3-O4-C5 -77°; C3-O4-C5-C6 -165°; C5-C6-N7-H18 18°; C1-C2-C8-C9 107° | 0.51 |
| 5 | C1-C2-C3-O4 -125°; C2-C3-O4-C5 -174°; C3-O4-C5-C6 -155°; C5-C6-N7-H18 145°; C1-C2-C8-C9 -21° | 0.62 |

### C=C(CO/C=C\N)OC

| conformer | shape | ΔE (kcal/mol) |
| --- | --- | --- |
| 1 | C1-C2-C3-O4 -3°; C2-C3-O4-C5 -79°; C3-O4-C5-C6 150°; C5-C6-N7-H16 21°; C1-C2-O8-C9 -1° | 0.00 |
| 2 | C1-C2-C3-O4 -5°; C2-C3-O4-C5 -78°; C3-O4-C5-C6 172°; C5-C6-N7-H16 19°; C1-C2-O8-C9 0° | 0.18 |
| 3 | C1-C2-C3-O4 -3°; C2-C3-O4-C5 176°; C3-O4-C5-C6 149°; C5-C6-N7-H16 -18°; C1-C2-O8-C9 0° | 0.71 |
| 4 | C1-C2-C3-O4 117°; C2-C3-O4-C5 -69°; C3-O4-C5-C6 -165°; C5-C6-N7-H16 17°; C1-C2-O8-C9 -4° | 0.97 |
| 5 | C1-C2-C3-O4 113°; C2-C3-O4-C5 173°; C3-O4-C5-C6 148°; C5-C6-N7-H16 17°; C1-C2-O8-C9 -4° | 1.55 |

### C=C(CO/C=C/N)SC

| conformer | shape | ΔE (kcal/mol) |
| --- | --- | --- |
| 1 | C1-C2-C3-O4 -127°; C2-C3-O4-C5 63°; C3-O4-C5-C6 127°; C5-C6-N7-H16 -140°; C1-C2-S8-C9 -151° | 0.00 |
| 2 | C1-C2-C3-O4 -136°; C2-C3-O4-C5 71°; C3-O4-C5-C6 4°; C5-C6-N7-H16 130°; C1-C2-S8-C9 -143° | 0.25 |
| 3 | C1-C2-C3-O4 -122°; C2-C3-O4-C5 -177°; C3-O4-C5-C6 -3°; C5-C6-N7-H16 -132°; C1-C2-S8-C9 -152° | 0.53 |
| 4 | C1-C2-C3-O4 -8°; C2-C3-O4-C5 -81°; C3-O4-C5-C6 7°; C5-C6-N7-H16 -132°; C1-C2-S8-C9 -137° | 0.61 |
| 5 | C1-C2-C3-O4 -104°; C2-C3-O4-C5 -177°; C3-O4-C5-C6 1°; C5-C6-N7-H16 10°; C1-C2-S8-C9 148° | 0.68 |

### C=C(CO/C=C\N)SC

| conformer | shape | ΔE (kcal/mol) |
| --- | --- | --- |
| 1 | C1-C2-C3-O4 -125°; C2-C3-O4-C5 76°; C3-O4-C5-C6 -127°; C5-C6-N7-H16 151°; C1-C2-S8-C9 -149° | 0.00 |
| 2 | C1-C2-C3-O4 -128°; C2-C3-O4-C5 64°; C3-O4-C5-C6 153°; C5-C6-N7-H16 18°; C1-C2-S8-C9 -150° | 0.73 |
| 3 | C1-C2-C3-O4 0°; C2-C3-O4-C5 -79°; C3-O4-C5-C6 147°; C5-C6-N7-H16 149°; C1-C2-S8-C9 -131° | 0.86 |
| 4 | C1-C2-C3-O4 -104°; C2-C3-O4-C5 -172°; C3-O4-C5-C6 155°; C5-C6-N7-H16 146°; C1-C2-S8-C9 144° | 1.88 |

### C=C(CO/C=C/N)[N+](=O)[O-]

| conformer | shape | ΔE (kcal/mol) |
| --- | --- | --- |
| 1 | C1-C2-C3-O4 1°; C2-C3-O4-C5 179°; C3-O4-C5-C6 4°; C5-C6-N7-H17 12°; C1-C2-N8-O9 -180° | 0.00 |
| 2 | C1-C2-C3-O4 -4°; C2-C3-O4-C5 -83°; C3-O4-C5-C6 7°; C5-C6-N7-H17 -133°; C1-C2-N8-O9 2° | 0.83 |
| 3 | C1-C2-C3-O4 -2°; C2-C3-O4-C5 -84°; C3-O4-C5-C6 11°; C5-C6-N7-H17 14°; C1-C2-N8-O9 179° | 0.89 |